# Geometry, computed (isolated molecules, Å, at the energy minimum)

18
C5H7BrO4S
C -2.356 -1.806 0.953
O 2.505 0.190 -2.220
H 0.489 1.942 -2.084
S 1.662 0.076 -1.069
C -1.106 0.073 0.389
O 1.116 -1.194 -0.688
C -0.852 1.063 -0.698
C 0.312 1.191 -1.328
C 2.504 0.752 0.323
O -0.594 0.105 1.472
H 3.360 0.103 0.493
H -1.488 -2.083 1.537
Br -3.700 -1.174 2.199
H 1.827 0.739 1.173
H -1.681 1.715 -0.945
H 2.834 1.758 0.080
H -2.792 -2.632 0.411
O -2.039 -0.819 0.003

Structure: CS(=O)(=O)/C=C\C(=O)OCBr